**Binding of pairs of molecules (computed, isolated molecules, best geometry found, against the relaxed molecules far apart, ±0.4 kJ/mol)**

pair,binding energy (kJ/mol),closest contact
C=C=CC(=O)O with thiophene (c1ccsc1),15.4,O···H 2.77 Å
CC#C[SiH3] with water (O),16.6,C···H 2.39 Å
C#CC=O with formaldehyde (C=O),18.0,O···H 2.39 Å
O=C(S)CBr with OC=O,44.5,O···H 1.76 Å
COC[P@@H]C with OC=O,38.6,O···H 1.72 Å
FCCS with methyl formate (COC=O),16.6,H···O 2.37 Å
bromide ([Br-]) with uracil (O=c1cc[nH]c(=O)[nH]1),114.5,Br···H 2.28 Å
C=C(C)SC with fluoromethane (CF),15.2,H···F 2.42 Å

19
C=C=CC(=O)O and c1ccsc1, binding energy 15.4 kJ/mol
C 1.22 -1.63 -0.10
C 1.53 -0.66 0.72
C 1.84 0.30 1.55
C 2.17 1.67 1.12
O 2.49 2.55 1.88
O 2.08 1.86 -0.21
H 1.99 -2.27 -0.51
H 0.19 -1.79 -0.39
H 1.88 0.14 2.62
H 2.35 2.78 -0.36
C -1.81 0.24 0.10
C -2.54 -0.95 -0.17
C -2.45 -1.33 -1.48
S -1.48 -0.25 -2.38
C -1.18 0.73 -1.01
H -1.74 0.70 1.08
H -3.12 -1.49 0.57
H -2.91 -2.18 -1.96
H -0.53 1.58 -1.08

13
CC#C[SiH3] and O, binding energy 16.6 kJ/mol
C -1.70 0.33 1.36
C -0.66 0.59 0.37
C 0.22 0.78 -0.44
Si 1.53 1.11 -1.66
H -1.73 -0.73 1.59
H -2.67 0.63 0.97
H -1.51 0.88 2.27
H 2.55 0.05 -1.58
H 2.15 2.41 -1.37
H 0.95 1.13 -3.02
O -0.01 -2.44 0.75
H 0.25 -1.63 0.31
H 0.63 -3.09 0.45

10
C#CC=O and C=O, binding energy 18.0 kJ/mol
C -1.69 -1.32 -1.41
C -0.57 -1.11 -1.02
C 0.80 -0.84 -0.61
O 1.26 -1.24 0.44
H -2.68 -1.51 -1.73
H 1.40 -0.28 -1.33
C 0.38 1.57 1.44
O 0.21 1.71 0.25
H 0.77 0.63 1.85
H 0.15 2.38 2.14